Geometry and vibrations, calculated (isolated molecules, Å, at the energy minimum)

**CSc1cccc(C(=O)NCNC(C)=O)c1, C11H14N2O2S**

Frequencies (harmonic, cm-1): 6, 19, 31, 52, 58, 69, 107, 134, 169, 182, 212, 234, 253, 294, 334, 359, 410, 414, 430, 480, 487, 517, 551, 580, 621, 661, 687, 696, 737, 753, 775, 819, 834, 909, 912, 927, 976, 990, 994, 1008, 1013, 1050, 1061, 1096, 1113, 1124, 1146, 1176, 1193, 1276, 1286, 1306, 1344, 1356, 1361, 1406, 1428, 1450, 1469, 1477, 1481, 1492, 1492, 1507, 1538, 1542, 1622, 1638, 1723, 1742, 3048, 3060, 3115, 3140, 3147, 3150, 3151, 3175, 3179, 3193, 3207, 3224, 3630, 3646
Zero-point energy: 6.550 eV
Entropy at 298.15 K (vibrations below 60 cm^-1 counted as 60): 554.6 J/(mol K)
Rotational constants (GHz): 0.850, 0.213, 0.197

30
C11H14N2O2S
C -0.646 1.135 -0.230
H 1.155 -3.717 2.011
H -1.244 2.083 1.612
C 0.774 0.861 0.146
H -0.298 0.299 -2.150
C 2.385 0.479 1.899
H -3.567 2.446 0.865
N 1.065 0.889 1.478
C -1.041 0.755 -1.513
N 2.632 -0.934 1.733
C 2.130 -3.274 2.195
H 2.980 -1.242 0.842
C -2.349 0.968 -1.936
H 2.776 -3.441 1.336
C -1.550 1.747 0.632
H -1.125 -1.021 -3.815
H 2.489 0.725 2.950
C -1.496 -0.138 -4.329
H -4.277 1.748 -1.385
H 0.320 0.728 2.134
H 3.119 1.021 1.312
C 1.944 -1.814 2.514
C -2.859 1.964 0.206
H 2.559 -3.763 3.066
H -1.817 -0.417 -5.329
H -0.714 0.614 -4.400
C -3.259 1.576 -1.061
O 1.634 0.631 -0.692
O 1.237 -1.431 3.432
S -2.959 0.521 -3.521

**C[C@H]1CC[C@H](P(C)C)C1, C8H17P**

Frequencies (harmonic, cm-1): 20, 75, 121, 191, 196, 211, 218, 245, 258, 270, 322, 357, 422, 536, 574, 686, 725, 730, 822, 831, 868, 873, 904, 927, 930, 957, 963, 971, 1008, 1040, 1086, 1117, 1133, 1177, 1228, 1255, 1272, 1294, 1312, 1314, 1322, 1328, 1348, 1356, 1393, 1415, 1467, 1468, 1477, 1481, 1490, 1494, 1503, 1506, 1509, 3012, 3015, 3020, 3021, 3022, 3025, 3028, 3033, 3075, 3090, 3097, 3100, 3105, 3109, 3109, 3125, 3125
Zero-point energy: 6.392 eV
Entropy at 298.15 K (vibrations below 60 cm^-1 counted as 60): 431.5 J/(mol K)
Rotational constants (GHz): 2.749, 0.776, 0.653

26
C8H17P
H 1.088 -0.756 0.649
H -0.732 2.649 1.511
H 1.606 1.557 0.782
H -3.654 0.037 1.162
H 1.413 -2.695 -2.635
C 0.460 -0.147 -0.008
C -2.873 0.622 1.649
C 0.988 -2.318 -1.705
C -1.685 0.832 0.729
H 1.581 -2.690 -0.868
H 0.481 1.970 -0.509
C -1.034 -0.475 0.248
H -3.309 1.573 1.956
C -0.519 1.591 1.356
H 3.205 -0.697 -0.777
H -2.565 0.087 2.549
H 2.938 0.904 -1.497
P 0.954 -0.481 -1.749
H -0.280 1.150 2.329
H 3.251 -0.482 -2.538
H -1.123 -1.237 1.025
H -0.027 -2.704 -1.621
H -1.536 -0.863 -0.641
C 0.620 1.339 0.374
H -2.009 1.396 -0.151
C 2.760 -0.164 -1.619